**Enthalpies of isomers, computed (isolated molecules, 298.15 K)**

C8H15NO3 (±0.9 kJ/mol):

isomer: enthalpy above the lowest of these (kJ/mol)
NC(=O)C[C@H](O)[C@H](O)C1CCC1: 0
NC(=O)C[C@H](O)[C@@H](O)C1CCC1: 2

C16H28N2O2 (±1.3 kJ/mol):

COC(=O)[C@]12CCN[C@H]1[C@H](N(C)C)C[C@@H]1CCCC[C@H]12: 0
COC(=O)[C@]12CCN[C@H]1[C@@H](N(C)C)C[C@H]1CCCC[C@@H]12: 9
COC(=O)[C@]12CCN[C@H]1[C@H](N(C)C)C[C@H]1CCCC[C@@H]12: 17
COC(=O)[C@]12CCN[C@H]1[C@@H](N(C)C)C[C@H]1CCCC[C@H]12: 22

C9H13NO (±0.9 kJ/mol):

CN(C)[C@H]1C[C@@H]1c1ccco1: 0
CN(C)[C@H]1C[C@H]1c1ccco1: 6

C19H34N2O2 (±1.4 kJ/mol):

NCO[C@H](C(=O)[C@H]1CCCNCC1)[C@@H]1CCC[C@@H]2CCCC[C@H]21: 0
NCO[C@H](C(=O)[C@H]1CCCNCC1)[C@H]1CCC[C@@H]2CCCC[C@@H]21: 18
NCO[C@H](C(=O)[C@H]1CCCNCC1)[C@@H]1CCC[C@H]2CCCC[C@H]21: 31
NCO[C@H](C(=O)[C@H]1CCCNCC1)[C@@H]1CCC[C@H]2CCCC[C@@H]21: 40

C10H17N3OS (±1 kJ/mol):

O=C(N[C@]12CCN[C@H]1CCNC2)[C@@H]1CS1: 0
O=C(N[C@]12CCN[C@H]1CCNC2)[C@H]1CS1: 2
O=C(N[C@]12CCN[C@@H]1CCNC2)[C@@H]1CS1: 5
O=C(N[C@]12CCN[C@@H]1CCNC2)[C@H]1CS1: 6

C5H11N3O (±0.8 kJ/mol):

C/N=C(\CCN)C(N)=O: 0
C/N=C(/CCN)C(N)=O: 11

C2H4FNO2 (±1.2 kJ/mol):

O=C(O)CNF: 0
O=[N+]([O-])CCF: 124
O=NOCCF: 127

C11H17NO2 (±3 kJ/mol):

Cc1ccc(C[C@H](O)[C@H](O)CN)cc1: 0
CC(=O)N[C@H]1C[C@@H](C2CC2)CCC1=O: 10
COC[C@](N)(O)CCc1ccccc1: 33
CCO[C@]1(CO)CCCc2[nH]ccc21: 39
C=C[C@H](CC(C)=O)C[C@@H](C=C)C(N)=O: 58
COc1ccc(C[C@H](CN)CO)cc1: 62
C=CO[C@H](/C=C/C1CCC1)NC(C)=O: 175
C=C[C@H](OC/C=C/C(N)=O)C1CCC1: 180